Isomers (computed, gas phase, 298.15 K)

C11H9NO2S (±0.7 kcal/mol):

isomer                              enthalpy above the lowest of these (kcal/mol)
CC(=O)Oc1nc(-c2ccccc2)cs1           8.0
N#Cc1ccc(C2=CCCS2(=O)=O)cc1         33.7
N#C[C@@](O)(Cc1cccs1)c1ccco1        43.2
O=C1N[C@@H](c2cccs2)[C@@H]1c1ccco1  38.4
COC(=O)c1ccc2ccc(S)nc2c1            0.0

C7H7F3O2 (±0.2 kcal/mol):

isomer                   enthalpy above the lowest of these (kcal/mol)
O/C=C/C=C/C=C/OC(F)(F)F  0.6
O/C=C/C=C\C=C/OC(F)(F)F  1.3
O/C=C/C=C/C=C\OC(F)(F)F  0.0
O/C=C/C=C\C=C\OC(F)(F)F  2.5

C6H14S (±0.3 kcal/mol):

isomer            enthalpy above the lowest of these (kcal/mol)
CC(C)C[C@@H](C)S  0.5
CCC[C@@H](C)CS    2.7
CCCC(C)(C)S       0.0
CC(C)(C)CCS       0.6
CC[C@@H](C)CCS    3.2
CCSCC(C)C         3.4
CSCCC(C)C         4.2
CCCCCSC           5.7
CC(C)[C@@H](C)CS  2.2
CCCC[C@@H](C)S    2.0

C5H9FO3 (±0.19 kcal/mol):

isomer                      enthalpy above the lowest of these (kcal/mol)
CC(=O)C[C@@H](O)[C@@H](O)F  0.0
CC(=O)C[C@@H](O)[C@H](O)F   0.6